Reaction energies, computed (gas phase, 298.15 K, ±0.6 kcal/mol)

reaction: type; reaction enthalpy (kcal/mol); Gibbs energy of reaction (kcal/mol); log10 K
CN(C)C1CCSO1 + ClCl ⇌ CN(C)C1(Cl)CCSO1 + Cl: chlorination of a saturated carbon; -34.8; -34.2; 25.0
CN(C)C1CCSO1 + ClCl ⇌ CN(CCl)C1CCSO1 + Cl: chlorination of a saturated carbon; -32.3; -31.6; 23.2
ClCCC#CC1CO1 + C ⇌ C#CC1CO1 + CCCCl: exchange of groups with methane; 6.2; 5.0; -3.7
ClCCC#CC1CO1 ⇌ C=CC#CC1CO1 + Cl: loss of hydrogen chloride; 12.9; 2.5; -1.8
ClCCC#CC1CO1 + C ⇌ CCC#CC1CO1 + CCl: exchange of groups with methane; 3.9; 2.7; -2.0
ClCCC#CC1CO1 + ClCl ⇌ ClCCC#CC1OC1Cl + Cl: chlorination of a saturated carbon; -30.2; -29.6; 21.7
ClCCC#CC1CO1 + [H][H] ⇌ ClCCC=CC1CO1: hydrogenation of the C#C bond to C=C; -41.9; -32.3; 23.7
ClCCC#CC1CO1 + O ⇌ OCC(O)C#CCCCl: opening of the epoxide with water; -23.6; -12.0; 8.8
ClCCC#CC1CO1 + O ⇌ OCCC#CC1CO1 + Cl: exchange of chlorine for hydroxyl; 4.6; 5.4; -4.0
ClCCC#CC1CO1 + ClCl ⇌ ClCCC#CC1(Cl)CO1 + Cl: chlorination of a saturated carbon; -28.2; -27.5; 20.1
CC(Cl)CC(N)=O + C ⇌ CC + NC(=O)CCCl: exchange of groups with methane; 6.0; 4.9; -3.6
CC(Cl)CC(N)=O ⇌ C=CCC(N)=O + Cl: loss of hydrogen chloride; 18.6; 7.5; -5.5
CC(Cl)CC(N)=O + O ⇌ CC(Cl)CC(=O)O + N: hydrolysis of the C(=O)-N bond; 1.1; 1.2; -0.9
CC(Cl)CC(N)=O ⇌ CC=CC(N)=O + Cl: loss of hydrogen chloride; 14.1; 2.4; -1.7
CC(Cl)CC(N)=O + O ⇌ CC(O)CC(N)=O + Cl: exchange of chlorine for hydroxyl; 2.1; 2.7; -2.0
CC(Cl)CC(N)=O + ClCl ⇌ CC(Cl)C(Cl)C(N)=O + Cl: chlorination of a saturated carbon; -27.9; -27.1; 19.9
CC(Cl)CC(N)=O + C ⇌ CCC(C)Cl + NC=O: exchange of groups with methane; 8.0; 5.7; -4.2
CC(Cl)CC(N)=O + ClCl ⇌ NC(=O)CC(Cl)CCl + Cl: chlorination of a saturated carbon; -27.4; -27.0; 19.8
CC(C)CC(N)CO ⇌ C=C(N)CC(C)C + O: loss of water; 3.6; -7.7; 5.7
CC(C)CC(N)CO + ClCl ⇌ CC(C)CC(N)C(O)Cl + Cl: chlorination of a saturated carbon; -34.2; -33.1; 24.2
CC(C)CC(N)CO ⇌ CC(C)CC(N)C=O + [H][H]: loss of hydrogen from the alcohol; 18.8; 9.4; -6.9
CC(C)CC(N)CO + C ⇌ CC(C)C + CC(N)CO: exchange of groups with methane; 2.0; 0.6; -0.4
CC(C)CC(N)CO + ClCl ⇌ CC(C)CC(N)(Cl)CO + Cl: chlorination of a saturated carbon; -34.6; -33.4; 24.5
CC(C)CC(N)CO + C ⇌ CCC(C)C + NCCO: exchange of groups with methane; 5.8; 3.6; -2.6
COCC=CC=C=O + Br ⇌ COCC(Br)CC=C=O: addition of hydrogen bromide to the C=C bond; -15.5; -4.5; 3.3
COCC=CC=C=O + ClCl ⇌ COC(Cl)C=CC=C=O + Cl: chlorination of a saturated carbon; -34.2; -33.5; 24.6
COCC=CC=C=O + Br ⇌ COCCC(Br)C=C=O: addition of hydrogen bromide to the C=C bond; -15.1; -4.2; 3.1
COCC=CC=C=O + [H][H] ⇌ COCCCC=C=O: hydrogenation of the C=C bond; -25.8; -17.1; 12.5
COCC=CC=C=O + C=CC=C ⇌ COCC1CC=CCC1C=C=O: Diels-Alder reaction with 1,3-butadiene; -38.0; -22.9; 16.8
COCC=CC=C=O + O ⇌ COCC(O)CC=C=O: addition of water to the C=C bond; -9.3; 2.1; -1.5
COCC=CC=C=O + O ⇌ COCCC(O)C=C=O: addition of water to the C=C bond; -8.8; 2.3; -1.7
COCC=CC=C=O + Cl ⇌ COCC(Cl)CC=C=O: addition of hydrogen chloride to the C=C bond; -13.5; -2.6; 1.9
CC(C)(C)C1OC1C#N + ClCl ⇌ CC(C)(C)C1(Cl)OC1C#N + Cl: chlorination of a saturated carbon; -28.7; -27.7; 20.3
CC(C)(C)C1OC1C#N + O ⇌ CC(C)(C)C1OC1C(N)=O: addition of water to the C≡N bond; -23.4; -11.9; 8.7
CC(C)(C)C1OC1C#N + C ⇌ CC(C)C + CC1OC1C#N: exchange of groups with methane; 4.8; 3.0; -2.2
CC(C)(C)C1OC1C#N + O ⇌ CC(C)(C)C(O)C(O)C#N: opening of the epoxide with water; -20.4; -9.2; 6.7
CC(C)(C)C1OC1C#N + ClCl ⇌ CC(C)(CCl)C1OC1C#N + Cl: chlorination of a saturated carbon; -27.9; -27.4; 20.1